# Computed reaction energies (gas phase, 298.15 K, ±2 kJ/mol)

| reaction | reaction enthalpy (kJ/mol) | ΔG (kJ/mol) | log10 K |
| --- | --- | --- | --- |
| N#CC1CC(S)CCC1=O + water (O) → NC(=O)C1CC(S)CCC1=O | -88 | -40 | 7.1 |
| CCC(F)Cl + chlorine (ClCl) → CC(Cl)C(F)Cl + hydrogen chloride (Cl) | -118 | -115 | 20.2 |